# Fish of single atoms of H, O and S, H2S3O9, calculated

Start (Å):
O 3.98 0.06 0.05
S 1.42 1.26 -0.03
O 0.25 1.94 0.06
O -0.84 1.30 0.01
H -1.98 0.29 0.03
S -3.07 -0.64 0.04
O -3.94 -1.40 -0.06
O -4.03 0.05 0.08
O -3.92 1.44 -0.01
O -2.88 0.67 -0.10
O -0.88 -1.18 0.12
S 0.16 -1.85 0.01
O 1.46 -1.23 0.04
H 2.66 -0.63 0.00

Relaxed: HSO4, HSO3 and SO2
Energy released: 4810 kJ/mol, ±2%

Relaxed positions (Å):
O 0.99 0.86 -1.12
S 2.05 1.19 0.02
O 1.05 1.76 1.33
O -0.24 1.75 1.14
H -1.18 1.01 -0.12
S -2.77 -0.30 0.39
O -2.61 -1.72 0.24
O -4.19 -0.03 -0.59
O -4.46 1.26 -0.57
O -1.77 0.40 -0.62
O 0.21 -1.70 1.62
S 0.09 -2.48 0.43
O 0.48 -1.85 -0.81
H 0.73 -0.08 -1.07

Heated to 2200 K, 1.5 ps at each temperature: HSO, HO2, 2 SO2 and O2 (oxygen)